Acidities, computed (isolated molecules, 298.15 K, machine-learned potential, ±0.5 kcal/mol)

CS(=O)(=O)CC=C=O:

ion formed: atom, deprotonation enthalpy (kcal/mol)
CS(=O)(=O)[CH-]C=C=O: C, 358.9
[CH2-]S(=O)(=O)CC=C=O: C, 361.8

CC(=O)COc1cccc(C(C)=O)c1:

CC(=O)[CH-]Oc1cccc(C(C)=O)c1: C, 351.2
[CH2-]C(=O)COc1cccc(C(C)=O)c1: C, 352.9
[CH2-]C(=O)c1cccc(OCC(C)=O)c1: C, 358.7

O=CC1CCSCO1:

O=C[C-]1CCSCO1: C, 358.1

CC(N)C(=O)NCC(N)=O:

CC(N)C(=O)[N-]CC(N)=O: N, 345.7
CC(N)C(=O)NCC([NH-])=O: N, 352.9
CC(N)C(=O)N[CH-]C(N)=O: C, 363.0
C[C-](N)C(=O)NCC(N)=O: C, 364.9

NC(S)C(=O)NCS:

NC([S-])C(=O)NCS: S, 336.5
NC(S)C(=O)NC[S-]: S, 342.2
NC(S)C(=O)[N-]CS: N, 344.5
N[C-](S)C(=O)NCS: C, 359.2

NC12CCCCC1CC2:

[NH-]C12CCCCC1CC2: N, 389.7